# Computed electron affinities of radicals (gas phase, 298.15 K, machine-learned potential, ±0.03 eV)

| radical | anion | electron affinity (eV) |
| --- | --- | --- |
| [O]N(c1cnncc1Cc1c[nH]cn1)C(F)F | [O-]N(c1cnncc1Cc1c[nH]cn1)C(F)F | 2.375 |
| ON(c1cnncc1CC1=C[N]C=N1)C(F)F | ON(c1cnncc1Cc1c[n-]cn1)C(F)F | 3.648 |